**Proton affinities of C#Cc1cnc(F)cn1, computed (gas phase, 298.15 K, from a machine-learned potential, ±2 kJ/mol)**

| ion formed | atom | proton affinity (kJ/mol) |
| --- | --- | --- |
| C#Cc1cnc(F)c[nH+]1 | N | 855 |
| C#Cc1c[nH+]c(F)cn1 | N | 828 |